Reaction enthalpies from bond strengths, computed (gas phase, 298.15 K, bond dissociation enthalpies in kcal/mol, ±0.5 kcal/mol)

CSc1ncccc1C(C)C + Br → CC(C)c1cccnc1Br + CS
Broken: C-S in CSc1ncccc1C(C)C 83.5, Br-H in Br 87.2
Formed: C-Br in CC(C)c1cccnc1Br 76.6, S-H in CS 86.1
ΔH = 170.7 - 162.7 = 8.0 kcal/mol